# Acidities of c1cc2c([nH]1)CCS2, calculated (isolated molecules, 298.15 K, ±0.02 eV)

ion formed: atom; deprotonation enthalpy (eV)
- c1cc2c([n-]1)CCS2: N; 15.221